**Tautomers (calculated, isolated molecules, 298.15 K, ±1.8 kJ/mol)**

tautomer A: tautomer B, ΔH (A to B) (kJ/mol), ΔG (A to B) (kJ/mol), B at equilibrium (%)
O=C1CCCN1Cc1ccccc1: OC1=CCCN1Cc1ccccc1, 120.3, 120.4, <1
O=C1CCCN1F: OC1=CCCN1F, 66.3, 65.9, <1
O=CC1CC(=O)N(CO)C1: O=CC1C=C(O)N(CO)C1, 110.9, 113.2, <1
O=CC1CC(=O)N(CO)C1: OC=C1C=C(O)N(CO)C1, 128.3, 129.4, <1
O=CC1CC(=O)N(CO)C1: O=C1CC(=CO)CN1CO, 32.7, 32.3, <1
O=CC1CC(=O)N(Cc2ccccc2)C1: OC=C1C=C(O)N(Cc2ccccc2)C1, 135.5, 134.8, <1
O=CC1CC(=O)N(Cc2ccccc2)C1: O=CC1C=C(O)N(Cc2ccccc2)C1, 114.3, 113.7, <1
O=CC1CC(=O)N(Cc2ccccc2)C1: O=C1CC(=CO)CN1Cc1ccccc1, 33.1, 32.2, <1
O=CC1CC(=O)N(Cl)C1: O=CC1C=C(O)N(Cl)C1, 85.6, 85.5, <1
O=CC1CC(=O)N(Cl)C1: OC=C1C=C(O)N(Cl)C1, 102.5, 100.5, <1
O=CC1CC(=O)N(Cl)C1: O=C1CC(=CO)CN1Cl, 30.9, 30.6, <1
O=CC1CC(=O)N(F)C1: O=CC1C=C(O)N(F)C1, 62.1, 61.1, <1
O=CC1CC(=O)N(F)C1: OC=C1C=C(O)N(F)C1, 78.2, 75.1, <1
O=CC1CC(=O)N(F)C1: O=C1CC(=CO)CN1F, 30.7, 30.8, <1